# Reaction enthalpies from bond strengths, calculated (isolated molecules, 298.15 K, bond dissociation enthalpies in kcal/mol, ±0.6 kcal/mol)

COc1ccc(CSCCN)cc1 + bromine, BrBr → NCCSCBr + COc1ccc(Br)cc1
Broken: C-C in COc1ccc(CSCCN)cc1 97.5, Br-Br in bromine, BrBr 46.0
Formed: C-Br in NCCSCBr 62.9, C-Br in COc1ccc(Br)cc1 82.8
ΔH = 143.5 - 145.7 = -2.2 kcal/mol